Enthalpies of isomers, calculated (isolated molecules, 298.15 K)

**C15H24N4O3Si (±1 kcal/mol)**

isomer: enthalpy above the lowest of these (kcal/mol)
CC(=O)[C@@H]1c2nnc([Si](C)(C)CCN)nc2CC[C@]1(C)C(=O)O: 0.0
CC[C@@H]1CNC[C@H]1[Si](C)(C)[C@@H](C#N)C(=O)CCOc1nnco1: 31.2

**C16H25N5O3 (±0.3 kcal/mol)**

CN[C@@H]1CNCC[C@H](NN)C[C@H]1C(=O)Nc1ccccc1C(=O)O: 0.0
CN[C@@H]1CNCC[C@H](NN)C[C@@H]1C(=O)Nc1ccccc1C(=O)O: 0.1
CN[C@@H]1CNCC[C@@H](NN)C[C@@H]1C(=O)Nc1ccccc1C(=O)O: 1.1
CN[C@@H]1CNCC[C@@H](NN)C[C@H]1C(=O)Nc1ccccc1C(=O)O: 1.4

**C7H12N2OS (±0.2 kcal/mol)**

CO/C(CCC#N)=N/CSC: 0.0
CO/C(CCC#N)=N\CSC: 3.8